## Calculated enthalpies of isomers (gas phase, 298.15 K)

### C12H13NO3 (±1.1 kJ/mol)

isomer: enthalpy above the lowest of these (kJ/mol)
C=C(C)/C=C/OCc1ccc([N+](=O)[O-])cc1: 0
C=C(C)/C=C\OCc1ccc([N+](=O)[O-])cc1: 9

### C8H15ClN2O3 (±1 kJ/mol)

C[C@]1(CN)O[C@H](Cl)O[C@@H]1OC1CNC1: 0
C[C@]1(CN)O[C@@H](Cl)O[C@H]1OC1CNC1: 2
C[C@]1(CN)O[C@@H](Cl)O[C@@H]1OC1CNC1: 4
C[C@]1(CN)O[C@H](Cl)O[C@H]1OC1CNC1: 9

### C15H23O3P (±1.2 kJ/mol)

CP(C)c1cccc([C@H](O)[C@@H]2CCCOC2)c1CO: 0
CP(C)c1cccc([C@H](O)[C@H]2CCCOC2)c1CO: 2

### C6H13NOS (±0.8 kJ/mol)

CCO[C@H]1C[C@@H](NC)S1: 0
CCO[C@H]1C[C@H](NC)S1: 2

### C17H33N2OP (±1.3 kJ/mol)

C[P@](CCN)[C@H]1C[C@H]2CCCC[C@@]2(C[C@H]2CCNC2)CO1: 0
C[P@](CCN)[C@H]1C[C@H]2CCCC[C@]2(C[C@@H]2CCNC2)CO1: 1
C[P@](CCN)[C@H]1C[C@@H]2CCCC[C@@]2(C[C@@H]2CCNC2)CO1: 10
C[P@](CCN)[C@H]1C[C@@H]2CCCC[C@]2(C[C@H]2CCNC2)CO1: 31

### C11H12N2 (±2 kJ/mol)

CC(C)c1cnc2ccccc2n1: 0
C=CC[C@](N)(C#N)c1ccccc1: 102
Nc1ccc(N2C=CC=CC2)cc1: 113
N#Cc1ccc([C@H]2C[C@@H]2CN)cc1: 121
CN(/C=C/c1ccccc1)CC#N: 130
C=C/C=C/C=N/c1ccc(N)cc1: 141
C#CCc1nccc(C2CCC2)n1: 265
C#CC[C@H]1CN1c1ccc(N)cc1: 296

### C12H17NO (±1 kJ/mol)

CN(C)/C=C(\O)CCc1ccccc1: 0
CN(C)/C=C(/O)CCc1ccccc1: 18

### C15H26ClNO (±1.2 kJ/mol)

O/N=C\[C@H]1CCCCC[C@H]2CCC[C@H](Cl)CC[C@@H]21: 0
O/N=C\[C@H]1CCCCC[C@H]2CCC[C@H](Cl)CC[C@H]21: 2
O/N=C/[C@H]1CCCCC[C@H]2CCC[C@@H](Cl)CC[C@@H]21: 3
O/N=C/[C@H]1CCCCC[C@H]2CCC[C@H](Cl)CC[C@@H]21: 6